Calculated electron affinities of radicals (gas phase, 298.15 K, ±0.5 kcal/mol)

| radical | anion | electron affinity (kcal/mol) |
| --- | --- | --- |
| COC(=O)C1CCN([NH])C1 | COC(=O)C1CCN([NH-])C1 | 8.2 |
| COC(=O)C1CCN([O])C1 | COC(=O)C1CCN([O-])C1 | 17.6 |
| COC(=O)[C]1CCN(C2CC2)C1 | COC(=O)[C-]1CCN(C2CC2)C1 | 34.1 |
| COC(=O)[C]1CCN(OC)C1 | COC(=O)[C-]1CCN(OC)C1 | 36.3 |
| COC(=O)[C]1CCN(O)C1 | COC(=O)[C-]1CCN(O)C1 | 36.4 |
| COC(=O)[C]1CCN(N)C1 | COC(=O)[C-]1CCN(N)C1 | 36.8 |
| COC(=O)[C]1CCN(SC)C1 | COC(=O)[C-]1CCN(SC)C1 | 38.9 |
| [CH2]C(=O)NN1CCC(C(=O)OC)C1 | [CH2-]C(=O)NN1CCC(C(=O)OC)C1 | 40.3 |
| COC(=O)[C]1CCN(c2ccccc2)C1 | COC(=O)[C-]1CCN(c2ccccc2)C1 | 41.2 |
| COC(=O)[C]1CCN(Cl)C1 | COC(=O)[C-]1CCN(Cl)C1 | 42.0 |
| COC(=O)C1CCN([N]C(C)=O)C1 | COC(=O)C1CCN([N-]C(C)=O)C1 | 43.2 |
| COC(=O)[C]1CCN(NC(C)=O)C1 | COC(=O)[C-]1CCN(NC(C)=O)C1 | 43.2 |